# Electron affinities of radicals, calculated (gas phase, 298.15 K, ±0.02 eV)

radical: anion; electron affinity (eV)
[CH2]C(=O)CC(=O)C=CC: [CH2-]C(=O)CC(=O)C=CC; 2.205
CC=CC(=O)[CH]C(C)=O: CC=CC(=O)[CH-]C(C)=O; 2.775
CC=CC(=O)[CH]C(N)=O: CC=CC(=O)[CH-]C(N)=O; 2.781
CC=CC(=O)[CH]C(F)(F)F: CC=CC(=O)[CH-]C(F)(F)F; 2.807
CC=CC(=O)CC([NH])=O: CC=CC(=O)CC([NH-])=O; 3.168